# Acidities of CP(C)c1coc(S)c1 (calculated, isolated molecules, 298.15 K, ±0.5 kcal/mol)

ion formed	atom	deprotonation enthalpy (kcal/mol)
CP(C)c1coc([S-])c1	S	333.7